# Conformers of O=C(OCF)[C@H](O)S, computed (isolated molecules, atoms numbered as in the SMILES, hydrogens last, ±0.4 kJ/mol)

conformer	shape	ΔE (kJ/mol)
1	O1-C2-O3-C4 5°; C2-O3-C4-F5 81°; O1-C2-C6-O7 28°; C2-C6-O7-H12 -32°; C2-C6-S8-H13 52°; hydrogen bond O7-H···O1 2.20 Å	0.0
2	O1-C2-O3-C4 0°; C2-O3-C4-F5 -84°; O1-C2-C6-O7 14°; C2-C6-O7-H12 -21°; C2-C6-S8-H13 -65°; hydrogen bond O7-H···O1 2.12 Å	3.3
3	O1-C2-O3-C4 -1°; C2-O3-C4-F5 -84°; O1-C2-C6-O7 18°; C2-C6-O7-H12 -32°; C2-C6-S8-H13 178°	3.4
4	O1-C2-O3-C4 -3°; C2-O3-C4-F5 -84°; O1-C2-C6-O7 -132°; C2-C6-O7-H12 -67°; C2-C6-S8-H13 -163°	9.7
5	O1-C2-O3-C4 1°; C2-O3-C4-F5 179°; O1-C2-C6-O7 21°; C2-C6-O7-H12 -36°; C2-C6-S8-H13 -180°	9.9